Computed proton affinities (isolated molecules, 298.15 K, ±0.03 eV):

O=S(=O)(Nc1cccnn1)C1CCCC1:

ion formed,atom,proton affinity (eV)
O=S(=O)(Nc1cccn[nH+]1)C1CCCC1,N,9.731
O=S(=O)(Nc1ccc[nH+]n1)C1CCCC1,N,9.585

O=S(=O)(Nc1ccnnc1)C1CCCS1:

ion formed,atom,proton affinity (eV)
O=S(=O)(Nc1cc[nH+]nc1)C1CCCS1,N,9.865
O=S(=O)(Nc1ccn[nH+]c1)C1CCCS1,N,9.785
O=S(=O)(Nc1ccnnc1)C1CCC[SH+]1,S,8.265
O=S(=[OH+])(Nc1ccnnc1)C1CCCS1,O,8.167

O=S(=O)(Nc1ccnnc1)c1nnns1:

ion formed,atom,proton affinity (eV)
O=S(=O)(Nc1cc[nH+]nc1)c1nnns1,N,9.576
O=S(=O)(Nc1ccn[nH+]c1)c1nnns1,N,9.454
O=S(=O)(Nc1ccnnc1)c1[nH+]nns1,N,8.249
O=S(=O)(Nc1ccnnc1)c1n[nH+]ns1,N,8.180
O=S(=O)(Nc1ccnnc1)c1nn[nH+]s1,N,7.871
O=S(=[OH+])(Nc1ccnnc1)c1nnns1,O,7.442